Relaxed molecules, calculated positions (Å). Atoms in the order of the SMILES, hydrogens last

# CC(=O)CCC(=O)O/N=C\c1ccc(C#N)cc1

C1: at (-0.265, -3.172, 3.031)
C2: at (0.351, -2.087, 2.194)
O3: at (-0.156, -1.703, 1.161)
C4: at (1.635, -1.475, 2.711)
C5: at (2.067, -0.282, 1.881)
C6: at (1.039, 0.816, 1.981)
O7: at (0.413, 1.092, 2.963)
O8: at (0.914, 1.439, 0.780)
N9: at (0.122, 2.615, 0.858)
C10: at (-0.566, 2.767, -0.210)
C11: at (-0.728, 1.911, -1.396)
C12: at (-1.004, 2.556, -2.605)
C13: at (-1.195, 1.831, -3.771)
C14: at (-1.137, 0.438, -3.726)
C15: at (-1.336, -0.324, -4.924)
N16: at (-1.493, -0.940, -5.893)
C17: at (-0.894, -0.217, -2.517)
C18: at (-0.684, 0.513, -1.358)
H19: at (-0.674, -2.721, 3.937)
H20: at (0.485, -3.899, 3.340)
H21: at (-1.063, -3.660, 2.480)
H22: at (1.483, -1.186, 3.753)
H23: at (2.405, -2.250, 2.710)
H24: at (3.008, 0.120, 2.256)
H25: at (2.207, -0.553, 0.838)
H26: at (-1.102, 3.711, -0.212)
H27: at (-1.062, 3.636, -2.632)
H28: at (-1.393, 2.332, -4.707)
H29: at (-0.871, -1.297, -2.487)
H30: at (-0.503, -0.011, -0.433)

# NCCN(C=O)CN

N1: at (1.384, 0.907, 1.254)
C2: at (0.756, 1.529, 0.085)
C3: at (0.517, 0.509, -1.019)
N4: at (-0.561, -0.426, -0.754)
C5: at (-1.819, -0.059, -1.091)
O6: at (-2.128, 1.009, -1.586)
C7: at (-0.327, -1.685, -0.050)
N8: at (-0.371, -1.648, 1.390)
H9: at (2.345, 0.670, 1.044)
H10: at (1.415, 1.558, 2.025)
H11: at (1.351, 2.347, -0.333)
H12: at (-0.205, 1.944, 0.384)
H13: at (1.428, -0.068, -1.196)
H14: at (0.263, 1.042, -1.933)
H15: at (-2.559, -0.846, -0.879)
H16: at (-1.067, -2.402, -0.405)
H17: at (0.655, -2.041, -0.360)
H18: at (0.235, -0.902, 1.718)
H19: at (-1.310, -1.439, 1.704)

# CC(C)(C)[C@](N)(O)Cc1cccs1

C1: at (0.385, 1.249, -2.315)
C2: at (-0.754, 0.974, -1.332)
C3: at (-1.668, -0.102, -1.924)
C4: at (-1.568, 2.259, -1.167)
C5: at (-0.175, 0.546, 0.049)
N6: at (-1.264, 0.222, 0.954)
O7: at (0.541, 1.622, 0.638)
C8: at (0.882, -0.569, -0.085)
C9: at (1.293, -1.174, 1.219)
C10: at (1.133, -2.479, 1.605)
C11: at (1.653, -2.753, 2.901)
C12: at (2.201, -1.643, 3.477)
S13: at (2.076, -0.271, 2.460)
H14: at (0.886, 0.332, -2.626)
H15: at (-0.017, 1.723, -3.210)
H16: at (1.124, 1.918, -1.875)
H17: at (-2.590, -0.216, -1.352)
H18: at (-1.954, 0.189, -2.934)
H19: at (-1.177, -1.074, -1.991)
H20: at (-0.929, 3.095, -0.884)
H21: at (-2.043, 2.511, -2.115)
H22: at (-2.345, 2.141, -0.413)
H23: at (-0.881, -0.179, 1.803)
H24: at (-1.877, -0.473, 0.551)
H25: at (-0.116, 2.173, 1.071)
H26: at (1.749, -0.151, -0.592)
H27: at (0.490, -1.373, -0.708)
H28: at (0.670, -3.219, 0.969)
H29: at (1.621, -3.721, 3.376)
H30: at (2.655, -1.557, 4.450)